Calculated conformers of CC(=O)CCC(=N)O (isolated molecules, atoms numbered as in the SMILES, hydrogens last, from a machine-learned potential, ±0.4 kJ/mol):

conformer	shape	ΔE (kJ/mol)
1	C1-C2-C4-C5 -167°; C2-C4-C5-C6 74°; C4-C5-C6-N7 -94°; C5-C6-O8-H17 -178°	0.0
2	C1-C2-C4-C5 179°; C2-C4-C5-C6 -179°; C4-C5-C6-N7 -120°; C5-C6-O8-H17 180°	1.0
3	C1-C2-C4-C5 176°; C2-C4-C5-C6 -77°; C4-C5-C6-N7 92°; C5-C6-O8-H17 177°	2.8
4	C1-C2-C4-C5 144°; C2-C4-C5-C6 -81°; C4-C5-C6-N7 -141°; C5-C6-O8-H17 179°	4.6

17
CC(=O)CCC(=N)O conformer 1, 0.0 kJ/mol
C 0.1528 2.3715 0.9638
C -0.4961 1.0742 0.5638
O -1.5800 1.0371 0.0242
C 0.2779 -0.1886 0.8872
C -0.2828 -1.4256 0.1939
C 0.0479 -1.4211 -1.2705
N -0.6460 -1.0037 -2.2429
O 1.2921 -1.9093 -1.4977
H -0.5554 3.1881 0.8679
H 0.5300 2.3138 1.9844
H 1.0089 2.5530 0.3125
H 0.2378 -0.3105 1.9732
H 1.3307 -0.0400 0.6397
H 0.1441 -2.3207 0.6421
H -1.3628 -1.4487 0.3158
H -1.5305 -0.6366 -1.9078
H 1.4313 -1.8330 -2.4496

17
CC(=O)CCC(=N)O conformer 2, 1.0 kJ/mol
C 2.7023 -0.1852 -0.9579
C 1.6612 -0.2692 0.1278
O 1.9435 -0.5614 1.2686
C 0.2373 0.0294 -0.2875
C -0.7469 -0.1106 0.8649
C -2.1529 0.1725 0.4325
N -2.9561 1.0576 0.8542
O -2.5540 -0.6688 -0.5482
H 2.6666 0.7920 -1.4392
H 2.4917 -0.9295 -1.7261
H 3.6884 -0.3582 -0.5395
H -0.0320 -0.6365 -1.1097
H 0.2114 1.0411 -0.7022
H -0.4755 0.5607 1.6758
H -0.6975 -1.1269 1.2564
H -2.5251 1.6112 1.5856
H -3.4624 -0.4182 -0.7553

17
CC(=O)CCC(=N)O conformer 3, 2.8 kJ/mol
C 0.6184 -2.4961 0.4612
C -0.0443 -1.2857 -0.1506
O -0.2857 -1.2391 -1.3368
C -0.4212 -0.1605 0.7884
C -0.9924 1.0565 0.0692
C 0.0941 1.8563 -0.5912
N 0.5409 1.7732 -1.7717
O 0.6493 2.7409 0.2739
H -0.0460 -3.3511 0.3446
H 0.8454 -2.3600 1.5156
H 1.5328 -2.7126 -0.0871
H -1.1478 -0.5708 1.4958
H 0.4542 0.1062 1.3851
H -1.7035 0.7288 -0.6851
H -1.5043 1.6976 0.7841
H 0.0520 1.0425 -2.2780
H 1.3581 3.1739 -0.2176

17
CC(=O)CCC(=N)O conformer 4, 4.6 kJ/mol
C -0.2928 1.8517 1.6576
C 0.5304 1.2499 0.5550
O 1.0165 1.9148 -0.3312
C 0.7649 -0.2514 0.6216
C 0.7809 -0.8977 -0.7597
C -0.6007 -1.1517 -1.2889
N -1.0333 -2.1482 -1.9406
O -1.4470 -0.1358 -1.0014
H -1.3108 1.4682 1.5792
H -0.2962 2.9339 1.5794
H 0.0956 1.5433 2.6290
H 1.7412 -0.3820 1.0949
H 0.0284 -0.7216 1.2726
H 1.2941 -0.2205 -1.4448
H 1.3219 -1.8409 -0.7459
H -0.3003 -2.8346 -2.0782
H -2.2929 -0.3773 -1.3984